Geometry and vibrations of FC(F)(F)c1ccc(/C=C\c2ccco2)cc1, C13H9F3O (computed, isolated molecules, Å, at the energy minimum)

Vibrational wavenumbers, cm⁻¹: 8, 21, 38, 55, 113, 131, 193, 196, 236, 279, 334, 380, 404, 412, 480, 524, 576, 583, 597, 607, 615, 646, 668, 732, 746, 754, 766, 792, 832, 838, 858, 887, 889, 901, 959, 980, 986, 996, 1038, 1039, 1090, 1114, 1127, 1169, 1175, 1188, 1204, 1207, 1223, 1246, 1283, 1327, 1343, 1358, 1407, 1436, 1455, 1527, 1557, 1614, 1620, 1665, 1684, 3158, 3181, 3186, 3195, 3208, 3214, 3262, 3273, 3292
Zero-point energy: 118.8 kcal/mol
Entropy at 298.15 K (vibrations below 60 cm^-1 counted as 60): 498.7 J/(mol K)
Rotational constants (GHz): 1.093, 0.209, 0.188

26
FC(F)(F)c1ccc(/C=C\c2ccco2)cc1 C13H9F3O
F -2.2501 4.4466 0.8959
C -1.9972 3.5894 -0.1001
F -3.1453 3.3861 -0.7534
F -1.1726 4.2212 -0.9506
C -1.3964 2.3112 0.4010
C -1.7201 1.0999 -0.2003
C -1.1177 -0.0701 0.2402
C -0.1835 -0.0460 1.2780
C 0.4454 -1.2810 1.7779
C 1.0366 -2.2485 1.0565
C 1.3003 -2.2860 -0.3664
C 1.3112 -1.3876 -1.3953
C 1.7463 -2.0982 -2.5530
C 1.9707 -3.3736 -2.1497
O 1.7122 -3.5088 -0.8269
C 0.1114 1.1770 1.8868
C -0.4819 2.3520 1.4480
H -2.4463 1.0711 -0.9992
H -1.3742 -1.0139 -0.2199
H 0.4360 -1.4083 2.8537
H 1.4137 -3.1132 1.5878
H 1.0496 -0.3471 -1.3314
H 1.8757 -1.7115 -3.5477
H 2.3012 -4.2604 -2.6576
H 0.8182 1.2059 2.7052
H -0.2430 3.2937 1.9206